Electron affinities of radicals (calculated, gas phase, 298.15 K, ±0.5 kcal/mol):

radical	anion	electron affinity (kcal/mol)
N#CC1=NN=N[N]1	N#Cc1nnn[n-]1	114.9
N#Cc1nnncc1[NH]	N#Cc1nnncc1[NH-]	85.7